Tautomers (computed, isolated molecules, 298.15 K, ±1.7 kJ/mol)

{"tautomer_a": "CC(=O)NCC(C)C=O", "tautomer_b": "CC(=CO)CN=C(C)O", "delta_h_a_to_b_kj_per_mol": 80.5, "delta_g_a_to_b_kj_per_mol": 83.4}
{"tautomer_a": "CC(=O)NCC(C)C=O", "tautomer_b": "C=C(O)NCC(C)C=O", "delta_h_a_to_b_kj_per_mol": 111.0, "delta_g_a_to_b_kj_per_mol": 118.4}
{"tautomer_a": "CC(=O)NCC(C)C=O", "tautomer_b": "CC(O)=NCC(C)C=O", "delta_h_a_to_b_kj_per_mol": 61.5, "delta_g_a_to_b_kj_per_mol": 61.3}
{"tautomer_a": "CC(=O)NCC(C)C=O", "tautomer_b": "C=C(O)NCC(C)=CO", "delta_h_a_to_b_kj_per_mol": 134.4, "delta_g_a_to_b_kj_per_mol": 139.8}
{"tautomer_a": "CC(=O)NCC(C)CN", "tautomer_b": "C=C(O)NCC(C)CN", "delta_h_a_to_b_kj_per_mol": 115.1, "delta_g_a_to_b_kj_per_mol": 114.4}
{"tautomer_a": "CC(=O)NCC(C)CN", "tautomer_b": "CC(O)=NCC(C)CN", "delta_h_a_to_b_kj_per_mol": 60.4, "delta_g_a_to_b_kj_per_mol": 66.1}
{"tautomer_a": "CC(=O)NCC(C)Cl", "tautomer_b": "C=C(O)NCC(C)Cl", "delta_h_a_to_b_kj_per_mol": 105.9, "delta_g_a_to_b_kj_per_mol": 109.6}
{"tautomer_a": "CC(=O)NCC(C)Cl", "tautomer_b": "CC(O)=NCC(C)Cl", "delta_h_a_to_b_kj_per_mol": 57.1, "delta_g_a_to_b_kj_per_mol": 58.9}
{"tautomer_a": "CC(=O)NCC(C)O", "tautomer_b": "CC(O)=NCC(C)O", "delta_h_a_to_b_kj_per_mol": 52.7, "delta_g_a_to_b_kj_per_mol": 51.4}
{"tautomer_a": "CC(=O)NCC(C)O", "tautomer_b": "C=C(O)NCC(C)O", "delta_h_a_to_b_kj_per_mol": 105.1, "delta_g_a_to_b_kj_per_mol": 106.8}